Calculated bonds broken and formed (isolated molecules, 298.15 K, bond dissociation enthalpies in kJ/mol, ±2 kJ/mol)

CS(=O)(=O)c1cc(F)ccc1C#N + O (water) -> CS(=O)(=O)O + N#Cc1ccc(F)cc1
Broken: S-C in CS(=O)(=O)c1cc(F)ccc1C#N 334.6, O-H in O (water) 496.4
Formed: S-O in CS(=O)(=O)O 378.3, C-H in N#Cc1ccc(F)cc1 480.6
ΔH = 831.0 - 858.9 = -27.9 kJ/mol

CC(CCl)C1CC1 + O (water) -> CC(O)(CCl)C1CC1 + [H][H] (hydrogen)
Broken: C-H in CC(CCl)C1CC1 392.4, O-H in O (water) 496.4
Formed: C-O in CC(O)(CCl)C1CC1 390.9, H-H in [H][H] (hydrogen) 435.4
ΔH = 888.8 - 826.3 = 62.5 kJ/mol